**Acidities, calculated (isolated molecules, 298.15 K, machine-learned potential, ±2 kJ/mol)**

NCc1nc(C(F)(F)F)cs1

ion formed: atom | deprotonation enthalpy (kJ/mol)
- [NH-]Cc1nc(C(F)(F)F)cs1: N | 1562.4

COc1c(Cl)ncnc1S(C)(=O)=O

- [CH2-]S(=O)(=O)c1ncnc(Cl)c1OC: C | 1479.0

N#Cc1nccc(S)n1

- N#Cc1nccc([S-])n1: S | 1337.6

NCC=CC=CCO

- NCC=CC=CC[O-]: O | 1551.6
- [NH-]CC=CC=CCO: N | 1622.1

O=C(OCC1CC1)c1cccc(CO)c1

- O=C(OCC1CC1)c1cccc(C[O-])c1: O | 1527.5